Bond lengths and angles of C=CO[C@H](/C=C/CN)C(F)F, calculated (gas phase, atoms numbered as in the SMILES, hydrogens last)

bond	length (Å)
C1=C2	1.331
C2-O3	1.360
O3-C4	1.412
C4-C5	1.501
C5=C6	1.330
C6-C7	1.504
C7-N8	1.452
C4-C9	1.518
C9-F10	1.358
C9-F11	1.352

angle	value (degrees)
C1-C2-O3	127.9
C2-O3-C4	117.4
O3-C4-C5	113.8
O3-C4-C9	104.3
C5-C4-C9	110.7
C4-C5-C6	124.0
C5-C6-C7	125.1
C6-C7-N8	117.9
C4-C9-F10	109.2
C4-C9-F11	110.1
F10-C9-F11	107.2